# Computed geometry (gas phase, Å, at the energy minimum)

30
C10H14BrF3OS
C -0.82 -0.78 -0.09
H 1.87 0.90 -1.30
F 2.74 1.82 0.98
H -0.73 1.50 -1.63
C -1.69 2.01 0.24
H -1.69 -0.32 1.82
C 1.52 0.05 -0.73
H 0.43 0.54 1.02
C 0.78 -2.60 -0.82
F 4.17 0.31 1.54
C 0.18 0.37 -0.04
H -0.88 -2.85 0.52
H -1.18 -0.87 -1.12
C 3.37 0.71 0.57
S 1.43 -1.29 -1.91
Br -3.60 0.60 -1.36
H 0.45 -1.93 1.20
C -2.02 -0.44 0.79
C -2.68 0.86 0.36
H -1.37 2.25 1.26
F 4.12 1.07 -0.48
C -0.45 1.64 -0.58
H -3.49 1.12 1.03
C -0.14 -2.08 0.30
H 1.61 -3.16 -0.42
O 2.52 -0.28 0.28
H -2.18 2.89 -0.17
H 0.26 2.47 -0.54
H 0.22 -3.25 -1.50
H -2.75 -1.25 0.77

Structure: FC(F)(F)O[C@H]1SCC[C@H]2C[C@H](Br)CC[C@@H]21

30
C10H14BrF3OS
H -0.73 1.85 -0.15
H 2.13 -0.19 1.74
C 2.07 0.31 0.77
C -0.39 -0.15 0.58
S -1.36 -2.56 -0.43
H 2.30 -1.91 -0.73
Br 3.19 2.58 2.08
H 1.81 2.33 0.06
C 0.30 -2.56 -1.14
H 0.23 3.04 1.81
C -1.52 -0.78 -0.22
C 1.31 -1.83 -0.27
C 0.98 -0.35 -0.08
H 0.96 0.13 -1.06
O -1.57 -0.11 -1.51
C -2.79 0.22 -1.96
C 1.77 1.78 0.99
H 3.04 0.19 0.28
F -3.62 -0.82 -2.02
H 0.46 1.52 2.66
F -3.38 1.13 -1.18
F -2.66 0.73 -3.17
H 0.56 -3.61 -1.26
C 0.43 1.98 1.67
H -0.39 -0.66 1.54
H 1.37 -2.32 0.71
C -0.66 1.34 0.82
H -1.63 1.46 1.30
H 0.25 -2.11 -2.13
H -2.47 -0.62 0.29

Structure: FC(F)(F)O[C@H]1SCC[C@@H]2C[C@H](Br)CC[C@H]21

25
C9H13ClN2
C 0.22 0.70 0.76
H -3.87 2.21 -0.51
C -0.97 0.61 -0.20
C -2.01 1.67 0.16
H 2.68 -3.26 1.17
H 2.11 0.94 -1.23
N 3.36 -2.06 -0.36
C 1.51 -1.46 1.06
H -0.61 0.82 -1.21
H -1.51 2.63 0.30
C 2.52 -2.32 0.66
C -1.58 -0.78 -0.28
H -2.75 2.20 -1.68
H -0.85 -1.51 -0.61
C 3.17 -0.91 -1.00
H -2.44 -0.77 -0.93
H 3.86 -0.71 -1.82
H -0.12 0.49 1.77
H 0.61 1.72 0.74
H 0.86 -1.73 1.89
C 1.33 -0.26 0.39
H -2.47 1.40 1.11
Cl -2.17 -1.35 1.32
N -3.07 1.71 -0.85
C 2.19 0.01 -0.67

Structure: NC[C@H](CCl)Cc1ccncc1

23
C9H10N4
C -2.89 0.92 1.51
N -1.45 0.99 1.40
C 0.54 -1.47 -1.12
H -0.91 3.00 1.04
C 2.40 -2.09 -2.27
H -1.37 2.59 2.71
H 2.89 -2.78 -2.94
N 1.15 -2.35 -1.96
H -3.38 1.58 0.78
C 3.12 -0.97 -1.77
C 2.50 -0.09 -0.92
C -0.81 -1.69 -0.74
H 3.00 0.78 -0.51
H 4.15 -0.83 -2.06
N -1.46 -0.89 0.06
H -1.33 -2.55 -1.14
C -0.76 0.20 0.54
N 0.49 0.51 0.25
H -3.19 1.23 2.51
C -0.84 2.24 1.82
H -3.22 -0.10 1.33
H 0.20 2.09 2.05
C 1.15 -0.33 -0.57

Structure: CN(C)c1ncc2ncccc2n1

18
C7H8N2O
N 0.86 -2.87 0.62
H -1.35 2.56 -0.65
O -1.36 -0.78 -1.04
H -2.41 0.69 -1.91
H 2.21 0.03 1.64
H -1.93 1.32 0.46
C -1.20 1.54 -0.32
C -0.30 -1.10 -0.27
C 0.22 1.34 0.20
H 0.93 1.77 -0.50
C 1.68 -2.01 1.21
C -1.43 0.58 -1.47
H 0.37 1.84 1.16
C 0.50 -0.13 0.35
H 2.47 -2.46 1.80
C 1.54 -0.63 1.12
H -0.68 0.74 -2.25
N -0.13 -2.41 -0.13

Structure: c1cc2c(nn1)OCCC2

21
C9H9ClN2
H -0.32 -2.19 -4.13
H 0.48 -1.53 0.27
H -0.50 1.07 -1.06
H -0.24 -0.77 -5.21
C -0.30 -0.79 -2.13
H -0.50 2.15 0.82
C 1.00 0.34 3.80
Cl -2.44 -1.47 -4.84
H 1.41 -0.14 4.68
C 0.11 2.21 2.87
C -0.21 0.03 -0.94
H 1.19 -1.40 2.56
C -0.74 -1.21 -4.35
N 0.63 1.61 3.95
C 0.33 0.26 1.49
C 0.87 -0.37 2.61
H -0.19 3.24 3.00
C 0.20 -0.48 0.23
C -0.06 1.59 1.64
N -0.70 -0.30 -3.24
H -0.02 -1.85 -2.04

Structure: ClC/N=C/C=C/c1ccncc1